**Conformers, calculated (isolated molecules, atoms numbered as in the SMILES, hydrogens last, ±0.1 kcal/mol)**

C#C[C@H](N)N(CCS(N)(=O)=O)c1ccccn1:

| conformer | shape | energy above the lowest (kcal/mol) |
| --- | --- | --- |
| 1 | C2-C3-N4-H20 160°; C2-C3-N5-C6 47°; C3-N5-C6-C7 86°; N5-C6-C7-S8 162°; C6-C7-S8-N9 180° | 0.00 |
| 2 | C2-C3-N4-H20 44°; C2-C3-N5-C6 46°; C3-N5-C6-C7 86°; N5-C6-C7-S8 169°; C6-C7-S8-N9 180° | 0.02 |
| 3 | C2-C3-N4-H20 54°; C2-C3-N5-C6 35°; C3-N5-C6-C7 -103°; N5-C6-C7-S8 172°; C6-C7-S8-N9 178° | 2.53 |
| 4 | C2-C3-N4-H20 -53°; C2-C3-N5-C6 82°; C3-N5-C6-C7 -87°; N5-C6-C7-S8 168°; C6-C7-S8-N9 179° | 3.12 |
| 5 | C2-C3-N4-H20 -66°; C2-C3-N5-C6 -93°; C3-N5-C6-C7 -116°; N5-C6-C7-S8 -166°; C6-C7-S8-N9 -177°; hydrogen bond N4-H···N17 2.21 Å | 3.60 |

NC[C@H]1SC[C@@H](C(=O)O)[C@H]2CCNC[C@]12CNc1ccccc1:

| conformer | shape | energy above the lowest (kcal/mol) |
| --- | --- | --- |
| 1 | H24-N1-C2-C3 -56°; N1-C2-C3-S4 -52°; C5-C6-C7-O8 178°; C6-C7-O9-H32 -180°; C14-C15-C16-N17 -174°; C2 on C3 equatorial; C7 on C6 axial; C11 on C10 equatorial; C14 on C15 equatorial; C16 on C15 axial; C6 on C10 equatorial; C16 on C15 axial; C3 on C15 equatorial | 0.00 |
| 2 | H24-N1-C2-C3 71°; N1-C2-C3-S4 72°; C5-C6-C7-O8 140°; C6-C7-O9-H32 -177°; C14-C15-C16-N17 62°; C2 on C3 equatorial; C7 on C6 axial; C11 on C10 equatorial; C14 on C15 equatorial; C16 on C15 axial; C6 on C10 equatorial; C16 on C15 axial; C3 on C15 equatorial; hydrogen bond N17-H···O8 2.11 Å | 0.17 |
| 3 | H24-N1-C2-C3 162°; N1-C2-C3-S4 -39°; C5-C6-C7-O8 138°; C6-C7-O9-H32 -178°; C14-C15-C16-N17 64°; C2 on C3 equatorial; C7 on C6 axial; C11 on C10 equatorial; C14 on C15 equatorial; C16 on C15 axial; C6 on C10 equatorial; C16 on C15 axial; C3 on C15 equatorial; hydrogen bond N17-H···O8 2.10 Å | 0.81 |
| 4 | H24-N1-C2-C3 174°; N1-C2-C3-S4 64°; C5-C6-C7-O8 -141°; C6-C7-O9-H32 180°; C14-C15-C16-N17 -34° | 2.23 |
| 5 | H24-N1-C2-C3 63°; N1-C2-C3-S4 -63°; C5-C6-C7-O8 -151°; C6-C7-O9-H32 177°; C14-C15-C16-N17 87°; C2 on C3 equatorial; C7 on C6 axial; C11 on C10 equatorial; C14 on C15 equatorial; C16 on C15 axial; C6 on C10 equatorial; C16 on C15 axial; C3 on C15 equatorial | 3.85 |

N#Cc1ccc(CC(=S)OCCN)cc1:

| conformer | shape | energy above the lowest (kcal/mol) |
| --- | --- | --- |
| 1 | C5-C6-C7-C8 86°; C6-C7-C8-S9 -106°; C7-C8-O10-C11 -172°; C8-O10-C11-C12 84°; O10-C11-C12-N13 60° | 0.00 |
| 2 | C5-C6-C7-C8 83°; C6-C7-C8-S9 -111°; C7-C8-O10-C11 -174°; C8-O10-C11-C12 168°; O10-C11-C12-N13 -62° | 0.15 |
| 3 | C5-C6-C7-C8 95°; C6-C7-C8-S9 103°; C7-C8-O10-C11 177°; C8-O10-C11-C12 -177°; O10-C11-C12-N13 -65° | 0.44 |
| 4 | C5-C6-C7-C8 -100°; C6-C7-C8-S9 -106°; C7-C8-O10-C11 -170°; C8-O10-C11-C12 83°; O10-C11-C12-N13 57° | 0.62 |
| 5 | C5-C6-C7-C8 -89°; C6-C7-C8-S9 -99°; C7-C8-O10-C11 -176°; C8-O10-C11-C12 178°; O10-C11-C12-N13 180° | 1.35 |

CCC[C@](O)(OC)C(N)=O:

| conformer | shape | energy above the lowest (kcal/mol) |
| --- | --- | --- |
| 1 | C1-C2-C3-C4 -179°; C2-C3-C4-O5 56°; C3-C4-O5-H18 116°; C3-C4-O6-C7 173°; C3-C4-C8-N9 71°; hydrogen bond O5-H···O10 1.96 Å | 0.00 |
| 2 | C1-C2-C3-C4 66°; C2-C3-C4-O5 44°; C3-C4-O5-H18 117°; C3-C4-O6-C7 173°; C3-C4-C8-N9 70°; hydrogen bond O5-H···O10 1.96 Å | 1.28 |
| 3 | C1-C2-C3-C4 -177°; C2-C3-C4-O5 173°; C3-C4-O5-H18 108°; C3-C4-O6-C7 63°; C3-C4-C8-N9 88°; hydrogen bond O5-H···O10 2.02 Å | 1.33 |
| 4 | C1-C2-C3-C4 -64°; C2-C3-C4-O5 70°; C3-C4-O5-H18 114°; C3-C4-O6-C7 174°; C3-C4-C8-N9 72°; hydrogen bond O5-H···O10 1.95 Å | 1.60 |
| 5 | C1-C2-C3-C4 -79°; C2-C3-C4-O5 -61°; C3-C4-O5-H18 127°; C3-C4-O6-C7 66°; C3-C4-C8-N9 70°; hydrogen bond O5-H···O10 1.98 Å | 2.40 |